# Conformers of CC(=O)O[C@H](CCO)Cc1ccccc1 (calculated, isolated molecules, atoms numbered as in the SMILES, hydrogens last, from a machine-learned potential, ±0.004 eV)

| conformer | shape | relative energy (eV) |
| --- | --- | --- |
| 1 | C1-C2-O4-C5 -172°; C2-O4-C5-C6 -101°; O4-C5-C6-C7 64°; C5-C6-C7-O8 60°; C6-C7-O8-H24 -79°; hydrogen bond O8-H···O3 2.00 Å | 0.000 |
| 2 | C1-C2-O4-C5 -180°; C2-O4-C5-C6 -97°; O4-C5-C6-C7 63°; C5-C6-C7-O8 61°; C6-C7-O8-H24 -79°; hydrogen bond O8-H···O3 2.00 Å | 0.040 |
| 3 | C1-C2-O4-C5 -170°; C2-O4-C5-C6 -104°; O4-C5-C6-C7 86°; C5-C6-C7-O8 -67°; C6-C7-O8-H24 78°; hydrogen bond O8-H···O3 1.98 Å | 0.120 |
| 4 | C1-C2-O4-C5 -180°; C2-O4-C5-C6 -157°; O4-C5-C6-C7 62°; C5-C6-C7-O8 60°; C6-C7-O8-H24 -176° | 0.145 |
| 5 | C1-C2-O4-C5 -180°; C2-O4-C5-C6 -160°; O4-C5-C6-C7 56°; C5-C6-C7-O8 -80°; C6-C7-O8-H24 47° | 0.158 |